# Calculated reaction energies (gas phase, 298.15 K, ±0.03 eV)

| reaction | type | heat of reaction (eV) | ΔG (eV) | log10 K |
| --- | --- | --- | --- | --- |
| O=CC1CCC(CO)CC1 + O ⇌ OCC1CCC(C(O)O)CC1 | hydration of the carbonyl group | -0.289 | 0.214 | -3.6 |
| CN(C)c1ncccc1F + ClCl ⇌ CN(C)c1nc(Cl)ccc1F + Cl | chlorination of the aromatic ring | -1.321 | -1.306 | 22.1 |
| CSc1ccccc1N(C)c1c[nH]c(NO)n1 + ClCl ⇌ CN(c1c[nH]c(NO)n1)c1ccccc1SCCl + Cl | chlorination of a saturated carbon | -1.194 | -1.159 | 19.6 |
| CC(C)C(C)N + C ⇌ CC + CC(C)CN | exchange of groups with methane | 0.213 | 0.163 | -2.7 |